# Computed enthalpies of isomers (gas phase, 298.15 K, machine-learned potential, ±1.2 kJ/mol)

## C13H14FNO3S

isomer	relative enthalpy (kJ/mol)
C[C@@H]1S[C@@H](C(=O)Nc2cccc(C=O)c2F)C[C@@H]1O	5
C[C@@H]1S[C@H](C(=O)Nc2cccc(C=O)c2F)C[C@H]1O	5
C[C@@H]1S[C@@H](C(=O)Nc2cccc(C=O)c2F)C[C@H]1O	2
C[C@@H]1S[C@H](C(=O)Nc2cccc(C=O)c2F)C[C@@H]1O	0

## C7H4N6O5

isomer	relative enthalpy (kJ/mol)
C=CO/N=C(\C(=O)O)c1nn(C#N)nc1[N+](=O)[O-]	10
C=CO/N=C(/C(=O)O)c1nn(C#N)nc1[N+](=O)[O-]	0

## C9H15Br

isomer	relative enthalpy (kJ/mol)
C=C(C)[C@H]1CC[C@@H](Br)CC1	0
C=C(C)[C@H]1CC[C@H](Br)CC1	0

## C13H23N5O3S

isomer	relative enthalpy (kJ/mol)
CC(=O)N[C@@]1(NN[C@@H](Cc2ncc[nH]2)OCCO)CCCS1	30
CC(=O)N[C@@]1(NN[C@H](Cc2ncc[nH]2)OCCO)CCCS1	0

## C5H7ClO

isomer	relative enthalpy (kJ/mol)
CC(=O)C/C=C/Cl	6
CC(=O)C/C=C\Cl	0

## C16H16S

isomer	relative enthalpy (kJ/mol)
CSc1cccc(/C=C/Cc2ccccc2)c1	0
CSc1cccc(/C=C\Cc2ccccc2)c1	0